# Reaction thermochemistry (calculated, gas phase, 298.15 K, machine-learned potential, ±0.5 kcal/mol)

reaction	type	ΔH (kcal/mol)
FN1CCC(S)C1 + chlorine (ClCl) -> FN1CCC(S)C1Cl + hydrogen chloride (Cl)	chlorination of a saturated carbon	-29.4
FN1CCCC1 + chlorine (ClCl) -> FN1CCCC1Cl + hydrogen chloride (Cl)	chlorination of a saturated carbon	-29.8